Bond dissociation enthalpies (computed, isolated molecules, 298.15 K, from a machine-learned potential, ±0.6 kcal/mol)

CCC1CCC(c2ccco2)CC1

bond,radicals formed,bond dissociation enthalpy (kcal/mol)
C-H,CCC1CCC(c2[c]cco2)CC1 + hydrogen atom ([H]),119.8
C-H,CCC1CCC(c2c[c]co2)CC1 + hydrogen atom ([H]),119.6
C-H,CCC1CCC(c2cc[c]o2)CC1 + hydrogen atom ([H]),119.5
C-C,CCC1CC[CH]CC1 + [c]1ccco1,111.7
C-H,[CH2]CC1CCC(c2ccco2)CC1 + hydrogen atom ([H]),101.2
C-H,CCC1C[CH]C(c2ccco2)CC1 + hydrogen atom ([H]),99.7
C-H,CCC1[CH]CC(c2ccco2)CC1 + hydrogen atom ([H]),99.1
C-H,C[CH]C1CCC(c2ccco2)CC1 + hydrogen atom ([H]),98.6
C-H,CC[C]1CCC(c2ccco2)CC1 + hydrogen atom ([H]),97.5
C-C,methyl radical ([CH3]) + [CH2]C1CCC(c2ccco2)CC1,89.1
C-C,ethyl radical ([CH2]C) + [CH]1CCC(c2ccco2)CC1,87.7
C-H,CCC1CC[C](c2ccco2)CC1 + hydrogen atom ([H]),83.6

O=Cc1ccc2ccc(Cl)nc2c1

bond,radicals formed,bond dissociation enthalpy (kcal/mol)
C-H,O=Cc1[c]c2nc(Cl)ccc2cc1 + hydrogen atom ([H]),115.9
C-H,O=Cc1[c]cc2ccc(Cl)nc2c1 + hydrogen atom ([H]),115.2
C-H,O=Cc1ccc2c[c]c(Cl)nc2c1 + hydrogen atom ([H]),114.7
C-H,O=Cc1ccc2[c]cc(Cl)nc2c1 + hydrogen atom ([H]),113.2
C-H,O=Cc1c[c]c2ccc(Cl)nc2c1 + hydrogen atom ([H]),113.1
C-C,formyl radical ([CH]=O) + Clc1ccc2cc[c]cc2n1,99.0
C-Cl,O=Cc1ccc2cc[c]nc2c1 + chlorine atom ([Cl]),92.4
C-H,O=[C]c1ccc2ccc(Cl)nc2c1 + hydrogen atom ([H]),91.5

CCc1cc(CN)c(Cl)cc1Cl

bond,radicals formed,bond dissociation enthalpy (kcal/mol)
C-H,CCc1cc(CN)c(Cl)[c]c1Cl + hydrogen atom ([H]),115.6
C-H,CCc1[c]c(CN)c(Cl)cc1Cl + hydrogen atom ([H]),112.4
C-C,ethyl radical ([CH2]C) + NCc1c[c]c(Cl)cc1Cl,105.2
C-H,[CH2]Cc1cc(CN)c(Cl)cc1Cl + hydrogen atom ([H]),102.1
N-H,CCc1cc(C[NH])c(Cl)cc1Cl + hydrogen atom ([H]),101.0
C-C,CCc1c[c]c(Cl)cc1Cl + [CH2]N,98.3
C-Cl,CCc1cc(CN)[c]cc1Cl + chlorine atom ([Cl]),97.4
C-Cl,CCc1[c]cc(Cl)c(CN)c1 + chlorine atom ([Cl]),97.1
C-H,C[CH]c1cc(CN)c(Cl)cc1Cl + hydrogen atom ([H]),87.5
C-H,CCc1cc([CH]N)c(Cl)cc1Cl + hydrogen atom ([H]),80.1
C-C,methyl radical ([CH3]) + [CH2]c1cc(CN)c(Cl)cc1Cl,77.7
C-N,[CH2]c1cc(CC)c(Cl)cc1Cl + amino radical ([NH2]),73.5

CCCNC(=O)C(N)SC

bond,radicals formed,bond dissociation enthalpy (kcal/mol)
N-H,CCC[N]C(=O)C(N)SC + hydrogen atom ([H]),108.2
C-H,[CH2]CCNC(=O)C(N)SC + hydrogen atom ([H]),101.5
N-H,CCCNC(=O)C([NH])SC + hydrogen atom ([H]),101.3
C-N,CCC[NH] + CSC(N)[C]=O,99.7
C-H,C[CH]CNC(=O)C(N)SC + hydrogen atom ([H]),99.2
C-N,[CH2]CC + CSC(N)C([NH])=O,97.3
C-H,CC[CH]NC(=O)C(N)SC + hydrogen atom ([H]),94.6
C-H,[CH2]SC(N)C(=O)NCCC + hydrogen atom ([H]),94.5
C-C,methyl radical ([CH3]) + [CH2]CNC(=O)C(N)SC,90.7
C-C,ethyl radical ([CH2]C) + [CH2]NC(=O)C(N)SC,83.6
C-H,CCCNC(=O)[C](N)SC + hydrogen atom ([H]),79.9
C-C,CCCN[C]=O + CS[CH]N,79.9
C-N,CCCNC(=O)[CH]SC + amino radical ([NH2]),77.5
C-S,CCCNC(=O)C(N)[S] + methyl radical ([CH3]),75.8
C-S,CCCNC(=O)[CH]N + C[S],62.5

CC1Oc2nnsc2O1

bond,radicals formed,bond dissociation enthalpy (kcal/mol)
C-H,[CH2]C1Oc2nnsc2O1 + hydrogen atom ([H]),104.3
C-H,C[C]1Oc2nnsc2O1 + hydrogen atom ([H]),94.0
C-C,methyl radical ([CH3]) + [CH]1Oc2nnsc2O1,89.9

O=[N+]([O-])c1nc(Cc2ccccc2)cs1

bond,radicals formed,bond dissociation enthalpy (kcal/mol)
C-H,O=[N+]([O-])c1nc(Cc2ccccc2)[c]s1 + hydrogen atom ([H]),118.3
C-H,O=[N+]([O-])c1nc(Cc2c[c]ccc2)cs1 + hydrogen atom ([H]),112.7
C-H,O=[N+]([O-])c1nc(Cc2[c]cccc2)cs1 + hydrogen atom ([H]),112.4
C-H,O=[N+]([O-])c1nc(Cc2cc[c]cc2)cs1 + hydrogen atom ([H]),112.2
C-C,O=[N+]([O-])c1n[c]cs1 + benzyl radical ([CH2]c1ccccc1),95.5
C-C,[CH2]c1csc([N+](=O)[O-])n1 + phenyl radical ([c]1ccccc1),92.2
C-H,O=[N+]([O-])c1nc([CH]c2ccccc2)cs1 + hydrogen atom ([H]),81.5
C-N,O=[N+][O-] + [c]1nc(Cc2ccccc2)cs1,64.8

CC(C)(C)CSCCc1ccccc1

bond,radicals formed,bond dissociation enthalpy (kcal/mol)
C-H,CC(C)(C)CSCCc1[c]cccc1 + hydrogen atom ([H]),113.1
C-H,CC(C)(C)CSCCc1cc[c]cc1 + hydrogen atom ([H]),112.8
C-H,CC(C)(C)CSCCc1c[c]ccc1 + hydrogen atom ([H]),112.5
C-C,[CH2]CSCC(C)(C)C + phenyl radical ([c]1ccccc1),102.8
C-H,[CH2]C(C)(C)CSCCc1ccccc1 + hydrogen atom ([H]),102.5
C-H,CC(C)(C)[CH]SCCc1ccccc1 + hydrogen atom ([H]),92.9
C-H,CC(C)(C)CS[CH]Cc1ccccc1 + hydrogen atom ([H]),92.5
C-H,CC(C)(C)CSC[CH]c1ccccc1 + hydrogen atom ([H]),88.9
C-C,methyl radical ([CH3]) + C[C](C)CSCCc1ccccc1,85.6
C-C,tert-butyl radical (C[C](C)C) + [CH2]SCCc1ccccc1,79.7
C-S,[CH2]C(C)(C)C + [S]CCc1ccccc1,74.7
C-S,CC(C)(C)C[S] + [CH2]Cc1ccccc1,73.9
C-C,[CH2]SCC(C)(C)C + benzyl radical ([CH2]c1ccccc1),70.6

CC(C)CC(=O)OC(=O)CC(N)=O

bond,radicals formed,bond dissociation enthalpy (kcal/mol)
N-H,CC(C)CC(=O)OC(=O)CC([NH])=O + hydrogen atom ([H]),113.6
C-H,[CH2]C(C)CC(=O)OC(=O)CC(N)=O + hydrogen atom ([H]),102.0
C-N,CC(C)CC(=O)OC(=O)C[C]=O + amino radical ([NH2]),102.0
C-H,C[C](C)CC(=O)OC(=O)CC(N)=O + hydrogen atom ([H]),97.4
C-H,CC(C)[CH]C(=O)OC(=O)CC(N)=O + hydrogen atom ([H]),93.4
C-H,CC(C)CC(=O)OC(=O)[CH]C(N)=O + hydrogen atom ([H]),92.7
C-C,[CH2]C(C)C + NC(=O)CC(=O)O[C]=O,91.9
C-O,CC(C)C[C]=O + NC(=O)CC([O])=O,91.7
C-O,CC(C)CC([O])=O + NC(=O)C[C]=O,90.4
C-C,methyl radical ([CH3]) + C[CH]CC(=O)OC(=O)CC(N)=O,89.3
C-C,CC(C)CC(=O)O[C]=O + [CH2]C(N)=O,86.4
C-C,isopropyl radical (C[CH]C) + [CH2]C(=O)OC(=O)CC(N)=O,85.4
C-C,[CH2]C(=O)OC(=O)CC(C)C + N[C]=O,83.1